Enthalpies of isomers of C13H19N7OS (computed, isolated molecules, 298.15 K, ±0.04 eV)

isomer: relative enthalpy (eV)
CCc1cc(NN)cc(NCc2ncnn2C(N)=O)c1SC: 0.000
N#C[C@H](c1nnsn1)[C@H](CC(=O)N1CCCC1)C1NCCN1: 0.923